Computed geometry and vibrations (gas phase, Å, at the energy minimum)

C=CCC(=O)[C@H](O)[SiH3], C5H10O2Si

Frequencies (harmonic, cm-1): 46, 70, 111, 147, 188, 201, 260, 309, 395, 408, 463, 534, 577, 582, 643, 728, 822, 914, 927, 931, 943, 952, 958, 964, 1025, 1055, 1117, 1131, 1190, 1246, 1292, 1319, 1340, 1409, 1458, 1476, 1691, 1748, 2251, 2276, 2286, 2996, 3048, 3106, 3148, 3177, 3242, 3679
Zero-point energy: 363.5 kJ/mol
Entropy at 298.15 K (vibrations below 60 cm^-1 counted as 60): 410.5 J/(mol K)
Rotational constants (GHz): 2.231, 1.281, 0.905

18
C=CCC(=O)[C@H](O)[SiH3]
C -1.3169 -2.1596 0.7712
C -1.4822 -1.2684 -0.2037
C -1.4264 0.2173 0.0057
C -0.3581 0.8219 -0.8779
O -0.4470 0.8090 -2.0898
C 0.8524 1.4247 -0.2310
O 1.6902 2.0235 -1.1967
Si 1.9172 0.1447 0.6944
H -1.1385 -1.8496 1.7923
H -1.3608 -3.2202 0.5725
H -1.6521 -1.5946 -1.2221
H -2.3737 0.6726 -0.2891
H -1.2391 0.4486 1.0542
H 0.4999 2.1724 0.4915
H 1.2567 1.8477 -2.0457
H 2.2572 -0.9449 -0.2351
H 1.1913 -0.3901 1.8642
H 3.1297 0.8452 1.1452

C/C=C(\O)C[S@](C)=O, C5H10O2S

Frequencies (harmonic, cm-1): 55, 88, 114, 180, 204, 242, 271, 299, 325, 393, 433, 542, 652, 679, 697, 722, 798, 840, 893, 957, 985, 1016, 1059, 1065, 1107, 1172, 1222, 1272, 1340, 1378, 1426, 1436, 1444, 1452, 1467, 1500, 1503, 1755, 3036, 3046, 3054, 3091, 3126, 3143, 3151, 3164, 3180, 3531
Zero-point energy: 385.8 kJ/mol
Entropy at 298.15 K (vibrations below 60 cm^-1 counted as 60): 403.5 J/(mol K)
Rotational constants (GHz): 3.285, 1.045, 0.967

18
C/C=C(\O)C[S@](C)=O
C -1.6199 -1.0024 1.9174
C -0.3828 -0.2994 1.4605
C 0.2981 -0.6232 0.3554
O -0.0953 -1.6489 -0.4480
C 1.5463 0.0862 -0.0589
S 1.4597 0.7250 -1.7597
C -0.0218 1.7138 -1.5759
O 1.0813 -0.4577 -2.5953
H -1.4644 -1.4807 2.8851
H -2.4470 -0.3012 2.0347
H -1.9127 -1.7659 1.2018
H 0.0127 0.5051 2.0663
H 0.2738 -1.5001 -1.3385
H 1.7762 0.9204 0.6023
H 2.3985 -0.5949 -0.0935
H 0.1785 2.5217 -0.8738
H -0.2463 2.1181 -2.5593
H -0.8350 1.0843 -1.2207

CCC(=O)N[C@H](CO)n1cnnn1, C6H11N5O2

Frequencies (harmonic, cm-1): 19, 48, 66, 94, 112, 149, 165, 215, 216, 281, 295, 344, 365, 515, 521, 577, 604, 652, 678, 705, 731, 775, 819, 891, 926, 953, 982, 995, 1036, 1045, 1093, 1112, 1118, 1127, 1164, 1184, 1202, 1224, 1270, 1296, 1309, 1323, 1382, 1403, 1410, 1424, 1448, 1456, 1474, 1499, 1503, 1504, 1511, 1535, 1747, 3040, 3058, 3059, 3084, 3114, 3127, 3134, 3148, 3297, 3612, 3748
Zero-point energy: 507.9 kJ/mol
Entropy at 298.15 K (vibrations below 60 cm^-1 counted as 60): 471.5 J/(mol K)
Rotational constants (GHz): 1.186, 0.555, 0.430

24
CCC(=O)N[C@H](CO)n1cnnn1
C 1.0184 -3.2641 -1.4856
C 1.3454 -1.8445 -1.0578
C 0.1161 -1.0782 -0.6293
O -0.9320 -1.6089 -0.3045
N 0.2529 0.2808 -0.6127
C -0.7943 1.1100 -0.1047
C -0.5780 2.5428 -0.5731
O 0.7419 2.9761 -0.3366
N -0.8584 1.0641 1.3614
C -1.4172 0.1604 2.1794
N -1.1580 0.4936 3.4241
N -0.4144 1.6252 3.3541
N -0.2243 1.9735 2.1267
H 0.5086 -3.7956 -0.6866
H 1.9298 -3.8011 -1.7392
H 0.3638 -3.2660 -2.3548
H 1.8490 -1.2948 -1.8544
H 2.0277 -1.8496 -0.2041
H 1.1509 0.7169 -0.7486
H -1.7491 0.7268 -0.4588
H -0.7309 2.5665 -1.6496
H -1.3129 3.1936 -0.0972
H 0.8300 3.0686 0.6202
H -1.9651 -0.6960 1.8318

C=C[C@@H](C[C@@H](C=C)C(F)F)c1ccc(OC)cc1, C15H18F2O

Frequencies (harmonic, cm-1): 24, 34, 40, 76, 80, 90, 92, 107, 127, 172, 178, 208, 231, 262, 266, 300, 313, 361, 408, 424, 436, 442, 474, 530, 538, 558, 568, 640, 649, 676, 733, 747, 769, 823, 830, 848, 875, 934, 943, 947, 950, 976, 981, 998, 1015, 1027, 1029, 1032, 1082, 1086, 1106, 1127, 1136, 1172, 1182, 1183, 1195, 1213, 1229, 1235, 1278, 1285, 1305, 1320, 1325, 1332, 1338, 1356, 1375, 1394, 1406, 1416, 1453, 1457, 1465, 1479, 1501, 1506, 1517, 1552, 1629, 1662, 1687, 1692, 3020, 3022, 3046, 3054, 3087, 3099, 3100, 3140, 3144, 3153, 3157, 3157, 3172, 3175, 3205, 3216, 3236, 3241
Zero-point energy: 782.8 kJ/mol
Entropy at 298.15 K (vibrations below 60 cm^-1 counted as 60): 577.0 J/(mol K)
Rotational constants (GHz): 0.577, 0.234, 0.211

36
C=C[C@@H](C[C@@H](C=C)C(F)F)c1ccc(OC)cc1
C 3.5615 1.6712 -0.3210
C 2.8776 0.6636 0.2202
C 1.4119 0.6550 0.5667
C 0.7287 1.9989 0.3124
C -0.7470 1.9895 0.7164
C -0.9321 1.7952 2.1928
C -1.6600 0.8172 2.7292
C -1.4299 3.2714 0.2885
F -1.3353 3.4359 -1.0589
F -0.8270 4.3531 0.8583
C 0.7217 -0.4743 -0.1721
C 0.6568 -0.4753 -1.5705
C 0.0156 -1.4894 -2.2563
C -0.5757 -2.5446 -1.5557
O -1.1789 -3.4949 -2.3191
C -1.7768 -4.5778 -1.6355
C -0.5167 -2.5677 -0.1675
C 0.1313 -1.5296 0.5075
H 4.6132 1.5629 -0.5424
H 3.1044 2.6221 -0.5559
H 3.3944 -0.2682 0.4246
H 1.3319 0.4279 1.6347
H 0.8034 2.2530 -0.7459
H 1.2483 2.7814 0.8686
H -1.2634 1.1845 0.1869
H -0.4318 2.5111 2.8367
H -2.1607 0.0870 2.1065
H -1.7675 0.7192 3.7999
H -2.4854 3.3014 0.5562
H 1.1229 0.3275 -2.1277
H -0.0363 -1.4920 -3.3357
H -2.5733 -4.2352 -0.9724
H -1.0386 -5.1349 -1.0561
H -2.1960 -5.2211 -2.4017
H -0.9597 -3.3725 0.3987
H 0.1687 -1.5514 1.5895

C=CC[C@H](C=O)C[S@@](C)=O, C7H12O2S

Frequencies (harmonic, cm-1): 40, 58, 80, 82, 117, 176, 208, 232, 245, 311, 333, 362, 364, 428, 490, 610, 678, 684, 728, 850, 861, 908, 940, 942, 950, 980, 1010, 1020, 1059, 1100, 1138, 1148, 1187, 1247, 1285, 1299, 1329, 1338, 1356, 1378, 1420, 1443, 1451, 1460, 1476, 1490, 1695, 1775, 2927, 2988, 3020, 3050, 3062, 3072, 3123, 3142, 3156, 3157, 3162, 3238
Zero-point energy: 471.7 kJ/mol
Entropy at 298.15 K (vibrations below 60 cm^-1 counted as 60): 455.6 J/(mol K)
Rotational constants (GHz): 1.366, 0.881, 0.601

22
C=CC[C@H](C=O)C[S@@](C)=O
C -3.0754 0.4142 1.2176
C -1.8404 0.9093 1.1669
C -1.1416 1.2942 -0.0982
C 0.1853 0.5295 -0.2741
C 0.9421 1.1392 -1.4256
O 1.3602 0.5344 -2.3833
C -0.0172 -0.9677 -0.4324
S 1.1198 -1.9433 0.5891
C 2.6452 -1.5451 -0.2683
O 1.1934 -1.2546 1.9046
H -3.6599 0.2687 0.3181
H -3.5342 0.1467 2.1580
H -1.2725 1.0292 2.0833
H -1.7923 1.1080 -0.9556
H -0.9212 2.3656 -0.0823
H 0.7782 0.7144 0.6327
H 1.0907 2.2319 -1.3484
H 0.1043 -1.2902 -1.4670
H -1.0034 -1.2625 -0.0750
H 2.5685 -1.8382 -1.3131
H 2.8397 -0.4787 -0.1797
H 3.4307 -2.1050 0.2327

C#CC[C@H](C=C)OC/C=C/c1ccccc1, C15H16O

Frequencies (harmonic, cm-1): 19, 25, 27, 68, 73, 85, 109, 127, 170, 247, 263, 279, 322, 330, 345, 368, 409, 420, 471, 496, 518, 579, 616, 627, 642, 653, 702, 703, 761, 828, 850, 852, 858, 930, 942, 951, 961, 988, 991, 996, 1007, 1017, 1019, 1029, 1051, 1091, 1104, 1114, 1140, 1153, 1174, 1200, 1231, 1245, 1276, 1303, 1311, 1321, 1325, 1350, 1360, 1365, 1374, 1404, 1464, 1483, 1484, 1498, 1533, 1627, 1650, 1693, 1705, 2179, 3023, 3028, 3055, 3094, 3103, 3134, 3139, 3150, 3157, 3172, 3182, 3191, 3199, 3209, 3235, 3465
Zero-point energy: 696.3 kJ/mol
Entropy at 298.15 K (vibrations below 60 cm^-1 counted as 60): 537.7 J/(mol K)
Rotational constants (GHz): 0.886, 0.230, 0.218

32
C#CC[C@H](C=C)OC/C=C/c1ccccc1
C 0.2338 4.4121 2.2607
C 0.6536 3.3259 2.5708
C 1.1447 1.9966 2.9194
C 0.3696 0.8867 2.2109
C -1.0584 0.8240 2.6588
C -2.0941 1.0356 1.8503
O 1.0703 -0.3068 2.5388
C 0.5872 -1.4602 1.8590
C 0.8085 -1.3870 0.3820
C -0.1933 -1.4448 -0.5025
C -0.0793 -1.3833 -1.9642
C -1.2391 -1.2097 -2.7237
C -1.1823 -1.1243 -4.1101
C 0.0408 -1.2184 -4.7619
C 1.2039 -1.4015 -4.0175
C 1.1451 -1.4855 -2.6343
H -0.1341 5.3720 1.9970
H 1.0761 1.8411 3.9971
H 2.1951 1.9030 2.6439
H 0.4001 1.0597 1.1301
H -1.2135 0.5975 3.7090
H -3.1114 1.0063 2.2134
H -1.9425 1.2602 0.8022
H 1.1475 -2.2881 2.2917
H -0.4753 -1.6142 2.0679
H 1.8352 -1.2615 0.0558
H -1.2058 -1.5269 -0.1172
H -2.1936 -1.1377 -2.2181
H -2.0913 -0.9866 -4.6786
H 0.0898 -1.1555 -5.8396
H 2.1579 -1.4853 -4.5187
H 2.0550 -1.6437 -2.0724